Conformers (calculated, gas phase, atoms numbered as in the SMILES, hydrogens last, ±0.4 kJ/mol)

**O=S(=O)(NC1CC1)c1ccccc1**

conformer,shape,ΔE (kJ/mol)
1,O1-S2-N4-C5 -59°; S2-N4-C5-C6 145°; O1-S2-C8-C9 24°,0.0
2,O1-S2-N4-C5 32°; S2-N4-C5-C6 156°; O1-S2-C8-C9 171°,1.7
3,O1-S2-N4-C5 179°; S2-N4-C5-C6 -154°; O1-S2-C8-C9 -28°,6.5

**CN[C@]12N[C@H](Cc3nc([C@H](N)Cl)c4nocc4c3O)[C@H]1CS2**

conformer,shape,ΔE (kJ/mol)
1,C1-N2-C3-N4 163°; N4-C5-C6-C7 -66°; C5-C6-C7-N8 -108°; N8-C9-C10-N11 17°; C9-C10-N11-H32 -13°; hydrogen bond O19-H···N4 1.75 Å,0.0
2,C1-N2-C3-N4 -73°; N4-C5-C6-C7 69°; C5-C6-C7-N8 170°; N8-C9-C10-N11 -136°; C9-C10-N11-H32 -57°; hydrogen bond N11-H···N14 2.26 Å; hydrogen bond O19-H···N4 1.73 Å,18.5
3,C1-N2-C3-N4 -74°; N4-C5-C6-C7 -88°; C5-C6-C7-N8 -103°; N8-C9-C10-N11 -138°; C9-C10-N11-H32 -56°; hydrogen bond N11-H···N14 2.25 Å; hydrogen bond O19-H···N2 1.74 Å,26.7
4,C1-N2-C3-N4 -63°; N4-C5-C6-C7 -175°; C5-C6-C7-N8 -74°; N8-C9-C10-N11 29°; C9-C10-N11-H32 -171°,28.4
5,C1-N2-C3-N4 68°; N4-C5-C6-C7 -54°; C5-C6-C7-N8 -85°; N8-C9-C10-N11 29°; C9-C10-N11-H32 -173°,35.0

**CC(C)C(C(=O)O)C(=O)O**

conformer,shape,ΔE (kJ/mol)
1,C1-C2-C4-C5 -165°; C2-C4-C5-O6 -96°; C4-C5-O7-H19 -177°; C2-C4-C8-O9 -80°; C4-C8-O10-H20 8°; hydrogen bond O10-H···O6 1.77 Å,0.0
2,C1-C2-C4-C5 47°; C2-C4-C5-O6 -108°; C4-C5-O7-H19 -179°; C2-C4-C8-O9 -10°; C4-C8-O10-H20 178°,1.9
3,C1-C2-C4-C5 -58°; C2-C4-C5-O6 -67°; C4-C5-O7-H19 -179°; C2-C4-C8-O9 -21°; C4-C8-O10-H20 178°,6.1
4,C1-C2-C4-C5 -76°; C2-C4-C5-O6 -125°; C4-C5-O7-H19 178°; C2-C4-C8-O9 -126°; C4-C8-O10-H20 179°,8.4
5,C1-C2-C4-C5 55°; C2-C4-C5-O6 -117°; C4-C5-O7-H19 179°; C2-C4-C8-O9 102°; C4-C8-O10-H20 -9°,13.3

**CO/C(Cc1ccc(C#N)cc1)=N/CF**

conformer,shape,ΔE (kJ/mol)
1,C1-O2-C3-C4 176°; O2-C3-C4-C5 -90°; C3-C4-C5-C6 71°; C3-N13-C14-F15 9°,0.0
2,C1-O2-C3-C4 178°; O2-C3-C4-C5 -111°; C3-C4-C5-C6 -119°; C3-N13-C14-F15 40°,0.5
3,C1-O2-C3-C4 178°; O2-C3-C4-C5 -66°; C3-C4-C5-C6 -90°; C3-N13-C14-F15 -61°,0.8
4,C1-O2-C3-C4 179°; O2-C3-C4-C5 -108°; C3-C4-C5-C6 51°; C3-N13-C14-F15 161°,4.8
5,C1-O2-C3-C4 -179°; O2-C3-C4-C5 58°; C3-C4-C5-C6 -97°; C3-N13-C14-F15 -63°,5.4

**O[C@H](S)[C@H](O)Cc1cccs1**

conformer,shape,ΔE (kJ/mol)
1,H12-O1-C2-S3 -34°; O1-C2-S3-H14 -75°; O1-C2-C4-O5 60°; C2-C4-O5-H16 -54°; C2-C4-C6-C7 -61°,0.0
2,H12-O1-C2-S3 -56°; O1-C2-S3-H14 -61°; O1-C2-C4-O5 -53°; C2-C4-O5-H16 44°; C2-C4-C6-C7 50°; hydrogen bond O5-H···O1 2.15 Å,1.5
3,H12-O1-C2-S3 71°; O1-C2-S3-H14 -83°; O1-C2-C4-O5 59°; C2-C4-O5-H16 -168°; C2-C4-C6-C7 175°,2.4
4,H12-O1-C2-S3 -52°; O1-C2-S3-H14 -59°; O1-C2-C4-O5 175°; C2-C4-O5-H16 -48°; C2-C4-C6-C7 63°,5.9
5,H12-O1-C2-S3 -35°; O1-C2-S3-H14 -76°; O1-C2-C4-O5 60°; C2-C4-O5-H16 -52°; C2-C4-C6-C7 -171°,7.6

**O[C@@H](Cc1cccs1)[C@H](O)S**

conformer,shape,ΔE (kJ/mol)
1,H12-O1-C2-C3 -179°; O1-C2-C3-C4 179°; C2-C3-C4-C5 -108°; O1-C2-C9-O10 60°; C2-C9-O10-H20 -165°,0.0
2,H12-O1-C2-C3 -87°; O1-C2-C3-C4 65°; C2-C3-C4-C5 106°; O1-C2-C9-O10 -51°; C2-C9-O10-H20 -70°; hydrogen bond O1-H···O10 2.21 Å,4.2
3,H12-O1-C2-C3 -66°; O1-C2-C3-C4 -177°; C2-C3-C4-C5 -104°; O1-C2-C9-O10 54°; C2-C9-O10-H20 -41°; hydrogen bond O10-H···O1 2.23 Å,5.4
4,H12-O1-C2-C3 175°; O1-C2-C3-C4 -72°; C2-C3-C4-C5 -124°; O1-C2-C9-O10 62°; C2-C9-O10-H20 -161°,6.1
5,H12-O1-C2-C3 -177°; O1-C2-C3-C4 -68°; C2-C3-C4-C5 81°; O1-C2-C9-O10 -178°; C2-C9-O10-H20 -172°,9.9